Tautomers, calculated (isolated molecules, 298.15 K, machine-learned potential, ±1.2 kJ/mol):

tautomer A: tautomer B | ΔH (A to B) (kJ/mol) | ΔG (A to B) (kJ/mol) | B at equilibrium (%)
CC(=O)OCON=O: C=C(O)OCON=O | 106.4 | 109.5 | <1
COC(=O)CON=O: COC(O)=CON=O | 109.4 | 110.0 | <1
O=CCON=O: O=NOC=CO | 21.5 | 23.2 | <1
CC(=O)COO: C=C(O)COO | 51.9 | 52.9 | <1
CC(=O)COO: CC(O)=COO | 35.8 | 34.6 | <1